# Electron affinities of radicals (computed, gas phase, 298.15 K, ±1.8 kJ/mol)

| radical | anion | electron affinity (kJ/mol) |
| --- | --- | --- |
| C=C[C](C=O)OC(C)=O | C=C[C-](C=O)OC(C)=O | 208 |
| CC(C)([O])CCN | CC(C)([O-])CCN | 216 |
| [CH2]C(=O)OC(C=C)C=O | C=CC(C=O)OC([CH2-])=O | 221 |
| [CH2]S(=O)(=O)C(C)=O | [CH2-]S(=O)(=O)C(C)=O | 252 |
| [CH2]C(=O)S(C)(=O)=O | [CH2-]C(=O)S(C)(=O)=O | 287 |